**Conformers (computed, isolated molecules, atoms numbered as in the SMILES, hydrogens last, machine-learned potential, ±0.4 kJ/mol)**

CS(=O)(=O)c1ccc(/N=N/[C@H]2C[C@H](B(O)O)[C@@H]3C[C@H]3N2)nc1

{"conformer": "1", "shape": "C1-S2-C5-C6 -93°; C7-C8-N9-N10 28°; N9-N10-C11-C12 111°; C12-C13-B14-O15 -159°; C13-B14-O15-H32 3°", "relative_energy_kj_per_mol": 0.0}
{"conformer": "2", "shape": "C1-S2-C5-C6 -94°; C7-C8-N9-N10 146°; N9-N10-C11-C12 115°; C12-C13-B14-O15 22°; C13-B14-O15-H32 179°", "relative_energy_kj_per_mol": 4.5}
{"conformer": "3", "shape": "C1-S2-C5-C6 -92°; C7-C8-N9-N10 26°; N9-N10-C11-C12 109°; C12-C13-B14-O15 27°; C13-B14-O15-H32 -1°", "relative_energy_kj_per_mol": 10.9}
{"conformer": "4", "shape": "C1-S2-C5-C6 -92°; C7-C8-N9-N10 147°; N9-N10-C11-C12 114°; C12-C13-B14-O15 -154°; C13-B14-O15-H32 3°", "relative_energy_kj_per_mol": 15.5}

CS(=O)(=O)c1ccc(/N=N/[C@H]2C[C@@H](B(O)O)[C@@H]3C[C@H]3N2)nc1

{"conformer": "1", "shape": "C1-S2-C5-C6 -99°; C7-C8-N9-N10 -152°; N9-N10-C11-C12 109°; C12-C13-B14-O15 -129°; C13-B14-O15-H32 1°; hydrogen bond O16-H···N21 2.16 Å", "relative_energy_kj_per_mol": 0.0}
{"conformer": "2", "shape": "C1-S2-C5-C6 -96°; C7-C8-N9-N10 139°; N9-N10-C11-C12 105°; C12-C13-B14-O15 148°; C13-B14-O15-H32 -4°", "relative_energy_kj_per_mol": 7.5}
{"conformer": "3", "shape": "C1-S2-C5-C6 -91°; C7-C8-N9-N10 37°; N9-N10-C11-C12 100°; C12-C13-B14-O15 133°; C13-B14-O15-H32 1°", "relative_energy_kj_per_mol": 11.6}
{"conformer": "4", "shape": "C1-S2-C5-C6 -95°; C7-C8-N9-N10 31°; N9-N10-C11-C12 100°; C12-C13-B14-O15 -148°; C13-B14-O15-H32 -176°", "relative_energy_kj_per_mol": 16.4}
{"conformer": "5", "shape": "C1-S2-C5-C6 -95°; C7-C8-N9-N10 135°; N9-N10-C11-C12 92°; C12-C13-B14-O15 -172°; C13-B14-O15-H32 -178°", "relative_energy_kj_per_mol": 26.6}

CS(=O)(=O)c1ccc(NCc2ccnnc2Cl)nc1C(F)(F)F

{"conformer": "1", "shape": "C1-S2-C5-C6 -100°; C7-C8-N9-C10 170°; C8-N9-C10-C11 -70°; N9-C10-C11-C12 110°; N18-C19-C20-F21 21°", "relative_energy_kj_per_mol": 0.0}
{"conformer": "2", "shape": "C1-S2-C5-C6 -101°; C7-C8-N9-C10 172°; C8-N9-C10-C11 82°; N9-C10-C11-C12 -3°; N18-C19-C20-F21 142°", "relative_energy_kj_per_mol": 9.1}
{"conformer": "3", "shape": "C1-S2-C5-C6 -101°; C7-C8-N9-C10 5°; C8-N9-C10-C11 -78°; N9-C10-C11-C12 -5°; N18-C19-C20-F21 21°", "relative_energy_kj_per_mol": 10.1}
{"conformer": "4", "shape": "C1-S2-C5-C6 100°; C7-C8-N9-C10 10°; C8-N9-C10-C11 -82°; N9-C10-C11-C12 -4°; N18-C19-C20-F21 -139°", "relative_energy_kj_per_mol": 10.6}
{"conformer": "5", "shape": "C1-S2-C5-C6 -100°; C7-C8-N9-C10 168°; C8-N9-C10-C11 177°; N9-C10-C11-C12 -108°; N18-C19-C20-F21 -101°", "relative_energy_kj_per_mol": 15.0}

CS(=O)(=O)c1ccc(NN)cc1

{"conformer": "1", "shape": "C1-S2-C5-C6 -91°; C7-C8-N9-N10 -21°; C8-N9-N10-H19 -37°", "relative_energy_kj_per_mol": 0.0}
{"conformer": "2", "shape": "C1-S2-C5-C6 -90°; C7-C8-N9-N10 162°; C8-N9-N10-H19 -37°", "relative_energy_kj_per_mol": 0.5}
{"conformer": "3", "shape": "C1-S2-C5-C6 -87°; C7-C8-N9-N10 -20°; C8-N9-N10-H19 -95°", "relative_energy_kj_per_mol": 2.5}
{"conformer": "4", "shape": "C1-S2-C5-C6 -87°; C7-C8-N9-N10 21°; C8-N9-N10-H19 -145°", "relative_energy_kj_per_mol": 3.2}

CS(=O)(=O)c1ccc(NS(=O)(=O)c2cc(C(F)(F)F)ccn2)cc1

{"conformer": "1", "shape": "C1-S2-C5-C6 -92°; C7-C8-N9-S10 -129°; C8-N9-S10-O11 -59°; N9-S10-C13-C14 -133°; C14-C15-C16-F17 -83°", "relative_energy_kj_per_mol": 0.0}
{"conformer": "2", "shape": "C1-S2-C5-C6 -93°; C7-C8-N9-S10 -127°; C8-N9-S10-O11 168°; N9-S10-C13-C14 -127°; C14-C15-C16-F17 155°", "relative_energy_kj_per_mol": 0.1}
{"conformer": "3", "shape": "C1-S2-C5-C6 91°; C7-C8-N9-S10 124°; C8-N9-S10-O11 -170°; N9-S10-C13-C14 132°; C14-C15-C16-F17 -66°", "relative_energy_kj_per_mol": 0.1}
{"conformer": "4", "shape": "C1-S2-C5-C6 -89°; C7-C8-N9-S10 -120°; C8-N9-S10-O11 -56°; N9-S10-C13-C14 -130°; C14-C15-C16-F17 -89°", "relative_energy_kj_per_mol": 0.2}
{"conformer": "5", "shape": "C1-S2-C5-C6 90°; C7-C8-N9-S10 121°; C8-N9-S10-O11 57°; N9-S10-C13-C14 132°; C14-C15-C16-F17 -86°", "relative_energy_kj_per_mol": 0.3}

CS(=O)(=O)c1ccc(O)cc1C(=O)C/N=N/C1CCCCC1

{"conformer": "1", "shape": "C1-S2-C5-C6 101°; C7-C8-O9-H28 179°; C10-C11-C12-O13 -104°; C11-C12-C14-N15 31°; C12-C14-N15-N16 130°; N16 on C17 equatorial", "relative_energy_kj_per_mol": 0.0}
{"conformer": "2", "shape": "C1-S2-C5-C6 -102°; C7-C8-O9-H28 0°; C10-C11-C12-O13 96°; C11-C12-C14-N15 90°; C12-C14-N15-N16 -1°; N16 on C17 equatorial", "relative_energy_kj_per_mol": 0.7}
{"conformer": "3", "shape": "C1-S2-C5-C6 -81°; C7-C8-O9-H28 -179°; C10-C11-C12-O13 -65°; C11-C12-C14-N15 -44°; C12-C14-N15-N16 108°; N16 on C17 equatorial", "relative_energy_kj_per_mol": 1.9}
{"conformer": "4", "shape": "C1-S2-C5-C6 -103°; C7-C8-O9-H28 180°; C10-C11-C12-O13 101°; C11-C12-C14-N15 179°; C12-C14-N15-N16 -104°; N16 on C17 equatorial", "relative_energy_kj_per_mol": 2.6}
{"conformer": "5", "shape": "C1-S2-C5-C6 -102°; C7-C8-O9-H28 -1°; C10-C11-C12-O13 103°; C11-C12-C14-N15 67°; C12-C14-N15-N16 128°; N16 on C17 equatorial", "relative_energy_kj_per_mol": 6.3}